**Geometry (calculated, gas phase, Å, at the energy minimum)**

41
C15H20N3O2P
H -3.6215 -2.1321 -0.6122
H -1.0849 2.6787 -0.8614
H -2.6124 -3.3646 -2.5496
H -1.0936 -4.6365 -1.4680
H 3.3538 -2.5998 -2.8719
C -1.2524 0.6585 2.8292
C -0.8077 1.0564 1.5665
C 2.4643 3.7203 -1.3104
H 3.1918 0.0155 -0.1393
C 1.5813 -2.1095 -1.5546
H 2.7863 1.8544 2.1015
N 3.5218 0.6717 0.5580
C 2.2327 3.3942 -0.0382
H 1.1788 1.6091 -0.4793
H -0.5655 4.2976 -0.3630
C -1.8714 -1.4071 2.0946
C -1.4444 -1.1309 0.7942
C -1.0198 3.3696 -0.0198
H 1.8077 0.4592 1.6935
C 2.5237 -2.3586 -2.2582
H 2.6067 4.0377 0.7534
C -2.8420 -2.8842 -0.4638
C -2.8534 -3.8775 -1.6153
C -1.5399 -2.1576 -0.2656
N -1.7847 -0.5367 3.0992
N -0.5870 -2.4936 -1.0540
H 4.0452 1.3837 0.0640
H 2.1088 3.0971 -2.1210
H 3.0113 4.6148 -1.5718
H -1.1696 1.3420 3.6657
H -3.8559 -4.2903 -1.7072
H -3.0851 -3.4060 0.4650
C -0.9264 0.1335 0.5332
P -0.0152 2.6980 1.3642
H -0.6012 0.3775 -0.4686
H -2.2797 -2.3789 2.3430
H -2.0234 3.5879 0.3418
O -1.9911 -4.9741 -1.4002
O 0.6181 -1.7596 -0.7441
C 2.3997 1.2683 1.2649
C 1.4962 2.1717 0.4055
SMILES: C#CO/N=C(/CCO)c1cncc([P@](C)[C@@H](C=C)CN)c1

41
C15H20N3O2P
C 0.0070 -1.1454 -0.0142
C 0.4132 -1.1325 -1.3445
C -2.2346 -0.8524 -0.7557
N 0.0577 2.4970 3.2612
H -3.8061 2.4709 2.6154
H 3.5025 0.8761 -1.9872
C -0.0847 1.1706 2.6642
N -1.8722 -0.8444 -2.0439
H 2.6494 -1.0299 0.2297
H -2.0669 0.9813 3.4371
H -3.9190 -2.0013 1.5764
H 0.4312 1.0722 1.7002
H -3.9921 -1.0161 3.0351
N 2.0214 -1.7020 -2.9250
H -3.2947 -0.7390 -0.5730
H 0.7246 -1.2847 0.7831
C 2.9338 -0.8384 -0.8023
H 0.3517 0.4406 3.3478
H -0.3622 3.1914 2.6553
H 1.0367 2.7382 3.3422
H 1.4610 1.4373 -1.1542
C -1.5661 0.8545 2.4719
H -4.0699 -0.2298 1.4508
H 3.8344 -1.4068 -1.0217
O 3.4280 -1.7092 -3.2318
C -1.3412 -0.9860 0.3076
C 1.8355 -1.2670 -1.7305
C 3.2366 0.6532 -0.9520
H -3.6922 3.1227 0.8886
H -0.2984 -0.9377 -3.3663
C 3.6173 -2.1975 -4.4306
H -1.6876 1.8149 0.5014
H 4.0865 0.9055 -0.3221
C -3.6200 -1.0484 2.0116
P -1.7922 -0.9627 2.0806
C -0.5780 -0.9699 -2.3221
C 3.8687 -2.6324 -5.5220
O 2.1691 1.4748 -0.5077
C -3.2876 2.4898 1.6654
C -2.1866 1.7634 1.4651
H 4.0859 -3.0207 -6.4838
SMILES: C#CO/N=C(\CCO)c1cncc([P@](C)[C@H](C=C)CN)c1

41
C14H18N4O4S
C 2.2842 1.4295 0.7214
O 2.3416 -0.6502 3.1332
H 3.4126 1.0276 3.2972
H 3.3366 -2.4247 2.7745
N 1.8506 -2.2170 1.3811
H -3.7730 1.1566 -0.3684
C 0.6014 -1.7682 1.0128
O -0.7290 1.9181 -0.5861
N -0.4578 -0.8288 -2.8592
C -1.8432 2.0334 -0.1291
C 2.3320 -2.0022 2.7182
H -2.3334 1.5236 1.8598
H 4.3995 -0.4422 3.1058
C 0.2932 -1.5254 -0.3127
H 1.5835 -0.7843 -6.6621
H 1.6899 -2.5204 3.4254
C 0.0332 -0.5707 -5.0303
H -1.2188 2.9004 1.7195
H 2.3885 2.3785 1.2427
C -2.1028 2.4312 1.2980
C -1.3804 -0.6854 -1.9827
C 3.4952 0.0768 2.7766
H -3.4639 -0.6234 -1.5589
N -1.6393 -1.1050 1.5980
H 1.3787 0.9235 1.0426
H -2.9602 3.0994 1.3764
C -2.7733 -0.1729 -2.2712
O -2.8596 1.2392 -2.2282
H -3.5730 2.7498 -1.1093
C 0.8550 -0.6883 -5.8986
C -0.9864 -1.0635 -0.6040
C -3.0920 1.7800 -0.9565
H 1.0200 -1.6521 -1.1026
C -0.4321 -1.5260 1.9396
H -0.2819 -1.6539 3.0015
N -1.9300 -0.8688 0.3192
S 3.7323 0.3939 1.0129
O -0.9180 -0.4139 -4.1461
H -3.0442 -0.4618 -3.2817
H 2.5487 -2.0227 0.6790
H 2.2154 1.6106 -0.3476
SMILES: C#CO/N=C(\COCC(C)=O)c1cc(NCOCSC)cnn1